## Computed bonds broken and formed (gas phase, 298.15 K, bond dissociation enthalpies in kcal/mol, machine-learned potential, ±0.6 kcal/mol)

CCCC#CCC1CC1 + S (hydrogen sulfide) → CS (methanethiol) + CCC#CCC1CC1; broken C-C in CCCC#CCC1CC1 91.0, S-H in S (hydrogen sulfide) 90.9; formed C-S in CS (methanethiol) 74.4, C-H in CCC#CCC1CC1 102.3; ΔH 181.9 - 176.7 = 5.2 kcal/mol

CCCC#CCCc1ccccc1 + CCl (chloromethane) → C (methane) + ClCCCC#CCCc1ccccc1; broken H-C in CCCC#CCCc1ccccc1 101.8, C-Cl in CCl (chloromethane) 83.6; formed H-C in C (methane) 104.7, C-Cl in ClCCCC#CCCc1ccccc1 87.2; ΔH 185.4 - 191.9 = -6.5 kcal/mol